**Conformers, computed (gas phase, atoms numbered as in the SMILES, hydrogens last, from a machine-learned potential, ±0.004 eV)**

CO[N@@]1C[C@@H]1c1ccncc1:

conformer: shape | energy above the lowest (eV)
1: C1-O2-N3-C4 -168°; C4-C5-C6-C7 132° | 0.000
2: C1-O2-N3-C4 105°; C4-C5-C6-C7 125° | 0.020

COc1ccc([C@@H]2C[N@@]2NC(C)=O)cc1:

1: C1-O2-C3-C4 0°; C5-C6-C7-C8 136°; C8-N9-N10-C11 140°; N9-N10-C11-C12 165° | 0.000
2: C1-O2-C3-C4 179°; C5-C6-C7-C8 140°; C8-N9-N10-C11 139°; N9-N10-C11-C12 164° | 0.002
3: C1-O2-C3-C4 178°; C5-C6-C7-C8 40°; C8-N9-N10-C11 137°; N9-N10-C11-C12 163° | 0.017
4: C1-O2-C3-C4 0°; C5-C6-C7-C8 45°; C8-N9-N10-C11 137°; N9-N10-C11-C12 164° | 0.022

COc1ccc([C@@H]2C[N@@]2[S@@](C)=O)cc1:

1: C1-O2-C3-C4 179°; C5-C6-C7-C8 47°; C8-N9-S10-C11 -87° | 0.000
2: C1-O2-C3-C4 0°; C5-C6-C7-C8 53°; C8-N9-S10-C11 -86° | 0.005